# Proton affinities (calculated, isolated molecules, 298.15 K, from a machine-learned potential, ±2 kJ/mol)

## CC(=O)CCC(=O)Oc1ccccc1

| ion formed | atom | proton affinity (kJ/mol) |
| --- | --- | --- |
| CC(=O)CCC(=[OH+])Oc1ccccc1 | O | 894.6 |

## CC(=O)OCC(=O)Oc1ccccc1

| ion formed | atom | proton affinity (kJ/mol) |
| --- | --- | --- |
| CC(=O)OCC(=[OH+])Oc1ccccc1 | O | 853.7 |
| CC(=[OH+])OCC(=O)Oc1ccccc1 | O | 852.8 |

## CC(C)(C)CC(=O)Oc1ccccc1

| ion formed | atom | proton affinity (kJ/mol) |
| --- | --- | --- |
| CC(C)(C)CC(=[OH+])Oc1ccccc1 | O | 855.3 |

## CN(C)CC(=O)Oc1ccccc1

| ion formed | atom | proton affinity (kJ/mol) |
| --- | --- | --- |
| C[NH+](C)CC(=O)Oc1ccccc1 | N | 959.4 |

## COCC(=O)Oc1ccccc1

| ion formed | atom | proton affinity (kJ/mol) |
| --- | --- | --- |
| COCC(=[OH+])Oc1ccccc1 | O | 856.6 |
| C[OH+]CC(=O)Oc1ccccc1 | O | 828.9 |
| COCC(=O)[OH+]c1ccccc1 | O | 784.2 |

## CP(C)CC(=O)Oc1ccccc1

| ion formed | atom | proton affinity (kJ/mol) |
| --- | --- | --- |
| C[PH+](C)CC(=O)Oc1ccccc1 | P | 948.2 |
| CP(C)CC(=[OH+])Oc1ccccc1 | O | 857.5 |
| CP(C)CC(=O)[OH+]c1ccccc1 | O | 793.4 |

## CS(=O)(=O)CC(=O)Oc1ccccc1

| ion formed | atom | proton affinity (kJ/mol) |
| --- | --- | --- |
| CS(=O)(=O)CC(=[OH+])Oc1ccccc1 | O | 836.7 |
| CS(=O)(=[OH+])CC(=O)Oc1ccccc1 | O | 830.1 |

## C[Si](C)(C)CC(=O)Oc1ccccc1

| ion formed | atom | proton affinity (kJ/mol) |
| --- | --- | --- |
| C[Si](C)(C)CC(=[OH+])Oc1ccccc1 | O | 877.9 |

## Cc1ccc(CC(=O)Oc2ccccc2)cc1

| ion formed | atom | proton affinity (kJ/mol) |
| --- | --- | --- |
| Cc1ccc(CC(=[OH+])Oc2ccccc2)cc1 | O | 867.5 |

## N#CCCC(=O)Oc1ccccc1

| ion formed | atom | proton affinity (kJ/mol) |
| --- | --- | --- |
| N#CCCC(=[OH+])Oc1ccccc1 | O | 818.0 |
| [NH+]#CCCC(=O)Oc1ccccc1 | N | 814.8 |
| N#CCCC(=O)[OH+]c1ccccc1 | O | 738.0 |

## NC(=O)CC(=O)Oc1ccccc1

| ion formed | atom | proton affinity (kJ/mol) |
| --- | --- | --- |
| NC(=[OH+])CC(=O)Oc1ccccc1 | O | 899.6 |

## Nc1ccc(CC(=O)Oc2ccccc2)cc1

| ion formed | atom | proton affinity (kJ/mol) |
| --- | --- | --- |
| [NH3+]c1ccc(CC(=O)Oc2ccccc2)cc1 | N | 885.5 |
| Nc1ccc(CC(=[OH+])Oc2ccccc2)cc1 | O | 879.0 |
| Nc1ccc(CC(=O)[OH+]c2ccccc2)cc1 | O | 808.5 |